Calculated isomers (gas phase, 298.15 K, ±1.3 kJ/mol)

C6H6O2:

isomer: enthalpy above the lowest of these (kJ/mol)
C#C[C@@H](O)/C=C/C=O: 196
hydroperoxybenzene (OOc1ccccc1): 186
O=CCC#CCC=O: 151
C#C/C=C\CC(=O)O: 79
Cc1cocc1C=O: 0

C7H16O2S:

CC(C)C[C@@H](CO)[S@@](C)=O: 68
CC(C)[C@@H](CO)C[S@@](C)=O: 67
CCCCCCS(C)(=O)=O: 15
CCC[C@@H](C)CS(C)(=O)=O: 14
CC(C)CCCS(C)(=O)=O: 10
CC(C)(C)CCS(C)(=O)=O: 0

C10H17NO2:

C=CCC/N=C(/CCC(C)=O)OC: 6
C=CCC/N=C(\CCC(C)=O)OC: 0

C20H23NO:

C[C@@H](c1ccc2c(c1)OCCC2)[C@@H]1CCc2ccccc2N1: 2
C[C@@H](c1ccc2c(c1)OCCC2)[C@H]1CCc2ccccc2N1: 0

C11H15NO:

CN(C)/C=C\c1cccc(CO)c1: 17
CN(C)/C=C/c1cccc(CO)c1: 0

C14H21BrN2O3S:

CC(C)[C@@H]1N[C@@H](Br)C[C@@H]1NS(=O)(=O)c1cccc(CO)c1: 23
CC(C)[C@@H]1N[C@@H](Br)C[C@H]1NS(=O)(=O)c1cccc(CO)c1: 4
CC(C)[C@@H]1N[C@H](Br)C[C@H]1NS(=O)(=O)c1cccc(CO)c1: 1
CC(C)[C@@H]1N[C@H](Br)C[C@@H]1NS(=O)(=O)c1cccc(CO)c1: 0